## Geometry (computed, gas phase, Å, at the energy minimum)

37
C12H22O2S
H -0.5023 -0.8617 3.7627
H -0.5203 -1.9163 1.6233
H 3.7988 -1.4397 -2.9137
H -1.1647 1.4707 4.1373
O 2.1151 0.6608 -3.6801
H 1.3981 0.3342 -0.3899
C -1.2382 -0.2784 0.4196
C -0.2108 -1.6434 -1.4722
H -1.0545 3.1699 2.4968
H 0.5522 -2.0560 -0.8055
H -0.4501 0.0284 -2.8020
H -0.4147 -2.3853 -2.2428
H 0.7717 1.9186 1.1560
C -1.4704 -1.3262 -0.6733
C -0.9487 -0.2892 2.9468
H -2.2278 -0.0159 0.8041
H 0.9581 1.6124 -1.5138
H 0.3933 1.3364 3.3538
H -0.2719 3.0379 0.3240
H -2.0262 -0.4727 2.9954
H -1.4007 1.4110 -0.8553
C -1.1277 2.1563 2.0994
H 3.2428 -0.6074 -1.4402
O 1.2750 -1.6278 -4.1595
H 0.6288 -0.6043 1.5063
H -2.2338 -0.9578 -1.3649
H -1.8658 -2.2387 -0.2235
H -2.1829 2.0009 1.8587
C -0.4377 -0.8266 1.6107
C -0.6806 1.1916 3.1990
C -0.6357 0.9969 -0.1883
C 0.5987 0.6962 -1.0445
C -0.2646 2.0754 0.8390
C 2.9678 -1.3064 -2.2246
S 1.6705 -0.6224 -3.2140
H 2.6574 -2.2659 -1.8222
C 0.3015 -0.3556 -2.1026
SMILES: CS(=O)(=O)[C@H]1CC[C@H]2CCCCC[C@H]2C1

37
C12H22O2S
C 2.0135 -0.4842 -0.1017
H 0.0318 -3.5941 -0.9105
H 1.9376 -1.8443 -1.7927
H 2.2593 -2.9173 1.0464
C 1.8837 -3.0305 0.0245
O -2.6712 3.4031 -0.4651
H -1.8471 0.3247 -1.6104
H 0.3503 0.5233 1.7175
H 2.1446 -0.6210 0.9773
H -0.7728 4.5791 1.2096
H -0.2829 -1.4534 -1.5235
H -1.4893 -2.4139 0.6695
C -1.8420 -0.2837 -0.7041
C 0.2826 1.0634 0.7679
H -0.1104 -1.6904 1.4637
C -2.1818 0.5973 0.4909
C -0.4779 -0.9648 -0.5650
C -0.4653 -2.0706 0.5010
C -0.3546 4.3185 0.2418
H 0.6904 4.0339 0.3189
H -3.1573 1.0655 0.3681
C 0.3780 -3.2721 0.0762
C -1.1188 1.6706 0.7263
H -2.6155 -1.0447 -0.8235
H 2.3592 -3.9276 -0.3779
H 0.6553 0.6698 -1.2965
S -1.2937 2.9969 -0.4693
H 3.4307 -1.8817 -0.8882
H -1.3297 2.1814 1.6697
C 0.6170 0.0936 -0.3704
H -2.2233 -0.0100 1.3991
O -0.6647 2.6425 -1.7119
H 2.7456 0.2713 -0.3959
H 1.0486 1.8415 0.8138
H -0.4658 5.1486 -0.4520
C 2.3468 -1.8145 -0.7795
H 0.1890 -4.1063 0.7555
SMILES: CS(=O)(=O)[C@H]1CC[C@@H]2CCCCC[C@@H]2C1